## Tautomeric equilibria, calculated (gas phase, 298.15 K, from a machine-learned potential, ±0.6 kcal/mol)

tautomer A	tautomer B	ΔH (A to B) (kcal/mol)	ΔG (A to B) (kcal/mol)	B at equilibrium (%)
COC(O)=C1CCCCC1F	COC(=O)C1CCCCC1F	-26.7	-26.6	>99
COC(O)=C1CCCCC1N	COC(=O)C1CCCCC1N	-24.5	-24.6	>99
COC(O)=C1CCCCC1N(C)C	COC(=O)C1CCCCC1N(C)C	-22.8	-23.5	>99
C=C(O)OC1CCCCC1C(=O)OC	COC(=O)C1CCCCC1OC(C)=O	-24.6	-26.0	>99
COC(O)=C1CCCCC1OC(C)=O	COC(=O)C1CCCCC1OC(C)=O	-27.3	-27.2	>99
C=C(O)OC1CCCCC1=C(O)OC	COC(=O)C1CCCCC1OC(C)=O	-54.5	-55.4	>99
COC(O)=C1CCCCC1S	COC(=O)C1CCCCC1S	-28.8	-27.9	>99
COC(O)=C1CCCCC1S(C)(=O)=O	COC(=O)C1CCCCC1S(C)(=O)=O	-23.7	-23.6	>99